Enthalpies of homolysis, calculated (isolated molecules, 298.15 K, some bonds left out, ±2 kJ/mol)

CC(=O)OCC(=O)CF:

bond: radicals formed; enthalpy of homolysis (kJ/mol)
- C-F: [CH2]C(=O)COC(C)=O + [F]; 436.3
- C-O: C[C]=O + [O]CC(=O)CF; 423.3
- C-H: [CH2]C(=O)OCC(=O)CF + [H]; 413.4
- C-C: [CH3] + O=[C]OCC(=O)CF; 403.7
- C-H: CC(=O)OCC(=O)[CH]F + [H]; 383.1
- C-H: CC(=O)O[CH]C(=O)CF + [H]; 375.8
- C-C: CC(=O)OC[C]=O + [CH2]F; 350.5
- C-C: [CH2]OC(C)=O + O=[C]CF; 347.6
- C-O: CC([O])=O + [CH2]C(=O)CF; 336.1

CC(=O)OCC(=O)S(C)(=O)=O:

- C-H: [CH2]S(=O)(=O)C(=O)COC(C)=O + [H]; 441.0
- C-O: C[C]=O + CS(=O)(=O)C(=O)C[O]; 425.0
- C-H: [CH2]C(=O)OCC(=O)S(C)(=O)=O + [H]; 413.3
- C-C: [CH3] + CS(=O)(=O)C(=O)CO[C]=O; 405.4
- C-H: CC(=O)O[CH]C(=O)S(C)(=O)=O + [H]; 371.2
- C-O: CC([O])=O + [CH2]C(=O)S(C)(=O)=O; 332.6
- C-S: CC(=O)OCC(=O)[S](=O)=O + [CH3]; 290.7
- C-S: CC(=O)OC[C]=O + C[S](=O)=O; 241.9

CC(=O)OCC(=O)c1ccc(C(F)(F)F)cc1:

- C-F: CC(=O)OCC(=O)c1ccc([C](F)F)cc1 + [F]; 489.0
- C-H: CC(=O)OCC(=O)c1c[c]c(C(F)(F)F)cc1 + [H]; 478.2
- C-H: CC(=O)OCC(=O)c1[c]cc(C(F)(F)F)cc1 + [H]; 469.2
- C-C: CC(=O)OCC(=O)c1cc[c]cc1 + F[C](F)F; 458.5
- C-O: C[C]=O + [O]CC(=O)c1ccc(C(F)(F)F)cc1; 420.7
- C-H: [CH2]C(=O)OCC(=O)c1ccc(C(F)(F)F)cc1 + [H]; 413.4
- C-C: CC(=O)OC[C]=O + FC(F)(F)c1cc[c]cc1; 409.0
- C-C: [CH3] + O=[C]OCC(=O)c1ccc(C(F)(F)F)cc1; 403.7
- C-H: CC(=O)O[CH]C(=O)c1ccc(C(F)(F)F)cc1 + [H]; 376.5
- C-C: [CH2]OC(C)=O + O=[C]c1ccc(C(F)(F)F)cc1; 343.9
- C-O: CC([O])=O + [CH2]C(=O)c1ccc(C(F)(F)F)cc1; 339.2